**Calculated bonds broken and formed (isolated molecules, 298.15 K, bond dissociation enthalpies in kJ/mol, machine-learned potential, ±2 kJ/mol)**

CC(=O)OPCB(O)O + chlorine, ClCl → CC(=O)OPC(Cl)B(O)O + hydrogen chloride, Cl; broken C-H in CC(=O)OPCB(O)O 387.3, Cl-Cl in chlorine, ClCl 242.0; formed C-Cl in CC(=O)OPC(Cl)B(O)O 312.5, H-Cl in hydrogen chloride, Cl 431.1; ΔH 629.3 - 743.6 = -114.3 kJ/mol

COC(=O)C(O)C(N)=O + ammonia, N → methylamine, CN + NC(=O)C(O)C(=O)O; broken C-O in COC(=O)C(O)C(N)=O 375.3, N-H in ammonia, N 448.6; formed C-N in methylamine, CN 352.4, O-H in NC(=O)C(O)C(=O)O 483.3; ΔH 823.9 - 835.7 = -11.8 kJ/mol